**Bond strengths, calculated (gas phase, 298.15 K, from a machine-learned potential, ±0.5 kcal/mol)**

**CS(=O)(=O)C1NC(=O)NC1=O**

| bond | radicals formed | bond dissociation enthalpy (kcal/mol) |
| --- | --- | --- |
| C-S | [CH3] (methyl radical) + O=C1NC(=O)C([S](=O)=O)N1 | 73.8 |
| C-S | C[S](=O)=O + O=C1[CH]NC(=O)N1 | 53.8 |
| C-H | [CH2]S(=O)(=O)C1NC(=O)NC1=O + [H] (hydrogen atom) | 104.8 |
| C-H | CS(=O)(=O)[C]1NC(=O)NC1=O + [H] (hydrogen atom) | 87.1 |
| N-H | CS(=O)(=O)C1[N]C(=O)NC1=O + [H] (hydrogen atom) | 110.7 |
| N-H | CS(=O)(=O)C1NC(=O)[N]C1=O + [H] (hydrogen atom) | 121.2 |

**CS(=O)C1NC(=O)NC1=O**

| bond | radicals formed | bond dissociation enthalpy (kcal/mol) |
| --- | --- | --- |
| C-S | [CH3] (methyl radical) + O=[S]C1NC(=O)NC1=O | 57.3 |
| C-S | C[S]=O + O=C1[CH]NC(=O)N1 | 38.8 |
| C-H | [CH2]S(=O)C1NC(=O)NC1=O + [H] (hydrogen atom) | 101.8 |
| C-H | CS(=O)[C]1NC(=O)NC1=O + [H] (hydrogen atom) | 85.5 |
| N-H | CS(=O)C1[N]C(=O)NC1=O + [H] (hydrogen atom) | 107.1 |
| N-H | CS(=O)C1NC(=O)[N]C1=O + [H] (hydrogen atom) | 120.9 |

**CSC1NC(=O)NC1=O**

| bond | radicals formed | bond dissociation enthalpy (kcal/mol) |
| --- | --- | --- |
| C-S | [CH3] (methyl radical) + O=C1NC(=O)C([S])N1 | 76.6 |
| C-S | C[S] + O=C1[CH]NC(=O)N1 | 58.4 |
| C-H | [CH2]SC1NC(=O)NC1=O + [H] (hydrogen atom) | 95.9 |
| C-H | CS[C]1NC(=O)NC1=O + [H] (hydrogen atom) | 81.2 |
| N-H | CSC1[N]C(=O)NC1=O + [H] (hydrogen atom) | 107.6 |
| N-H | CSC1NC(=O)[N]C1=O + [H] (hydrogen atom) | 119.6 |

**Cc1ccc(C2NC(=O)NC2=O)cc1**

| bond | radicals formed | bond dissociation enthalpy (kcal/mol) |
| --- | --- | --- |
| C-C | [CH3] (methyl radical) + O=C1NC(=O)C(c2cc[c]cc2)N1 | 103.9 |
| C-C | Cc1cc[c]cc1 + O=C1[CH]NC(=O)N1 | 88.8 |
| C-H | [CH2]c1ccc(C2NC(=O)NC2=O)cc1 + [H] (hydrogen atom) | 89.7 |
| C-H | Cc1[c]cc(C2NC(=O)NC2=O)cc1 + [H] (hydrogen atom) | 112.8 |
| C-H | Cc1c[c]c(C2NC(=O)NC2=O)cc1 + [H] (hydrogen atom) | 112.7 |
| C-H | Cc1ccc([C]2NC(=O)NC2=O)cc1 + [H] (hydrogen atom) | 75.0 |
| N-H | Cc1ccc(C2[N]C(=O)NC2=O)cc1 + [H] (hydrogen atom) | 108.0 |
| N-H | Cc1ccc(C2NC(=O)[N]C2=O)cc1 + [H] (hydrogen atom) | 119.4 |

**NCC1NC(=O)NC1=O**

| bond | radicals formed | bond dissociation enthalpy (kcal/mol) |
| --- | --- | --- |
| C-N | [NH2] (amino radical) + [CH2]C1NC(=O)NC1=O | 88.2 |
| C-C | [CH2]N + O=C1[CH]NC(=O)N1 | 70.4 |
| N-H | [NH]CC1NC(=O)NC1=O + [H] (hydrogen atom) | 100.5 |
| C-H | N[CH]C1NC(=O)NC1=O + [H] (hydrogen atom) | 92.3 |
| C-H | NC[C]1NC(=O)NC1=O + [H] (hydrogen atom) | 83.0 |
| N-H | NCC1[N]C(=O)NC1=O + [H] (hydrogen atom) | 107.6 |
| N-H | NCC1NC(=O)[N]C1=O + [H] (hydrogen atom) | 119.8 |

**Nc1ccc(C2NC(=O)NC2=O)cc1**

| bond | radicals formed | bond dissociation enthalpy (kcal/mol) |
| --- | --- | --- |
| C-N | [NH2] (amino radical) + O=C1NC(=O)C(c2cc[c]cc2)N1 | 105.1 |
| C-C | Nc1cc[c]cc1 + O=C1[CH]NC(=O)N1 | 89.8 |
| N-H | [NH]c1ccc(C2NC(=O)NC2=O)cc1 + [H] (hydrogen atom) | 91.9 |
| C-H | Nc1[c]cc(C2NC(=O)NC2=O)cc1 + [H] (hydrogen atom) | 113.5 |
| C-H | Nc1c[c]c(C2NC(=O)NC2=O)cc1 + [H] (hydrogen atom) | 112.9 |
| C-H | Nc1ccc([C]2NC(=O)NC2=O)cc1 + [H] (hydrogen atom) | 74.2 |
| N-H | Nc1ccc(C2[N]C(=O)NC2=O)cc1 + [H] (hydrogen atom) | 108.3 |
| N-H | Nc1ccc(C2NC(=O)[N]C2=O)cc1 + [H] (hydrogen atom) | 119.2 |

**O=C1NC(=O)C(B(O)O)N1**

| bond | radicals formed | bond dissociation enthalpy (kcal/mol) |
| --- | --- | --- |
| C-B | O=C1[CH]NC(=O)N1 + O[B]O | 92.3 |
| B-O | O=C1NC(=O)C([B]O)N1 + [OH] (hydroxyl radical) | 151.6 |
| N-H | O=C1[N]C(=O)C(B(O)O)N1 + [H] (hydrogen atom) | 121.2 |
| C-H | O=C1N[C](B(O)O)C(=O)N1 + [H] (hydrogen atom) | 76.1 |
| O-H | [O]B(O)C1NC(=O)NC1=O + [H] (hydrogen atom) | 117.7 |
| N-H | O=C1[N]C(B(O)O)C(=O)N1 + [H] (hydrogen atom) | 106.1 |

**O=C1NC(=O)C(C(F)(F)F)N1**

| bond | radicals formed | bond dissociation enthalpy (kcal/mol) |
| --- | --- | --- |
| C-C | O=C1[CH]NC(=O)N1 + F[C](F)F | 80.1 |
| C-F | O=C1NC(=O)C([C](F)F)N1 + [F] (fluorine atom) | 126.6 |
| N-H | O=C1[N]C(=O)C(C(F)(F)F)N1 + [H] (hydrogen atom) | 120.5 |
| C-H | O=C1N[C](C(F)(F)F)C(=O)N1 + [H] (hydrogen atom) | 87.6 |
| N-H | O=C1[N]C(C(F)(F)F)C(=O)N1 + [H] (hydrogen atom) | 110.1 |